## Conformers, computed (isolated molecules, atoms numbered as in the SMILES, hydrogens last, ±0.1 kcal/mol)

### CO[C@@H]1[C@@H]2CCC[C@H]2C[C@H]2[C@@H]1C[C@@H]2O[C@@H](O)NC(C)=O

| conformer | shape | relative energy (kcal/mol) |
| --- | --- | --- |
| 1 | C1-O2-C3-C4 -130°; C12-C13-O14-C15 161°; C13-O14-C15-O16 70°; O14-C15-O16-H41 176°; O14-C15-N17-C18 -174°; hydrogen bond O16-H···O20 2.06 Å | 0.00 |
| 2 | C1-O2-C3-C4 -130°; C12-C13-O14-C15 70°; C13-O14-C15-O16 86°; O14-C15-O16-H41 28°; O14-C15-N17-C18 80° | 2.53 |
| 3 | C1-O2-C3-C4 -131°; C12-C13-O14-C15 93°; C13-O14-C15-O16 -63°; O14-C15-O16-H41 -48°; O14-C15-N17-C18 85° | 2.75 |
| 4 | C1-O2-C3-C4 -130°; C12-C13-O14-C15 175°; C13-O14-C15-O16 98°; O14-C15-O16-H41 -36°; O14-C15-N17-C18 81° | 3.50 |
| 5 | C1-O2-C3-C4 -130°; C12-C13-O14-C15 -169°; C13-O14-C15-O16 169°; O14-C15-O16-H41 52°; O14-C15-N17-C18 168° | 4.12 |

### CO[C@@H]1[C@@H]2CCC[C@@H]2SC[C@@H]1S(C)(=O)=O

| conformer | shape | relative energy (kcal/mol) |
| --- | --- | --- |
| 1 | C1-O2-C3-C4 -111°; C10-C11-S12-C13 -45°; O2 on C3 axial; C5 on C4 equatorial; C7 on C8 axial; S12 on C11 equatorial | 0.00 |
| 2 | C1-O2-C3-C4 -131°; C10-C11-S12-C13 75°; O2 on C3 axial; C5 on C4 equatorial; C7 on C8 axial; S12 on C11 equatorial | 1.13 |
| 3 | C1-O2-C3-C4 -124°; C10-C11-S12-C13 174°; O2 on C3 axial; C5 on C4 equatorial; C7 on C8 axial; S12 on C11 equatorial | 3.31 |
| 4 | C1-O2-C3-C4 -96°; C10-C11-S12-C13 -56° | 4.05 |

### CO[C@@H]1[C@@H]2CCC[C@H]2SC[C@@H]1S(C)(=O)=O

| conformer | shape | relative energy (kcal/mol) |
| --- | --- | --- |
| 1 | C1-O2-C3-C4 -109°; C10-C11-S12-C13 -48°; O2 on C3 axial; C5 on C4 equatorial; C7 on C8 equatorial; S12 on C11 equatorial | 0.00 |
| 2 | C1-O2-C3-C4 -128°; C10-C11-S12-C13 75°; O2 on C3 axial; C5 on C4 equatorial; C7 on C8 equatorial; S12 on C11 equatorial | 1.55 |

### CO[C@@H]1[C@@H]2CCC[C@H]2SC[C@H]1S(C)(=O)=O

| conformer | shape | relative energy (kcal/mol) |
| --- | --- | --- |
| 1 | C1-O2-C3-C4 -151°; C10-C11-S12-C13 71°; O2 on C3 axial; C5 on C4 equatorial; C7 on C8 equatorial; S12 on C11 axial | 0.00 |
| 2 | C1-O2-C3-C4 -151°; C10-C11-S12-C13 -36°; O2 on C3 axial; C5 on C4 equatorial; C7 on C8 equatorial; S12 on C11 axial | 1.57 |
| 3 | C1-O2-C3-C4 -151°; C10-C11-S12-C13 -149°; O2 on C3 axial; C5 on C4 equatorial; C7 on C8 equatorial; S12 on C11 axial | 1.65 |
| 4 | C1-O2-C3-C4 -99°; C10-C11-S12-C13 -149° | 1.90 |
| 5 | C1-O2-C3-C4 -109°; C10-C11-S12-C13 -71° | 2.45 |

### CO[C@@H]1[C@@H]2CCCCC[C@@H]2[C@@]2([C@@H](O)c3nnco3)CCNC[C@@H]12

| conformer | shape | relative energy (kcal/mol) |
| --- | --- | --- |
| 1 | C1-O2-C3-C4 -69°; C10-C11-C12-O13 170°; C11-C12-O13-H41 29°; C11-C12-C14-N15 112°; hydrogen bond O13-H···N21 1.80 Å | 0.00 |
| 2 | C1-O2-C3-C4 -71°; C10-C11-C12-O13 70°; C11-C12-O13-H41 108°; C11-C12-C14-N15 -100°; hydrogen bond O13-H···N15 2.19 Å | 0.53 |
| 3 | C1-O2-C3-C4 -94°; C10-C11-C12-O13 -84°; C11-C12-O13-H41 144°; C11-C12-C14-N15 -133°; C10 on C11 equatorial; C12 on C11 axial; C3 on C23 axial; hydrogen bond O13-H···N15 2.14 Å | 1.92 |
| 4 | C1-O2-C3-C4 -174°; C10-C11-C12-O13 -68°; C11-C12-O13-H41 -163°; C11-C12-C14-N15 121°; C10 on C11 equatorial; C12 on C11 axial; C3 on C23 axial | 2.87 |
| 5 | C1-O2-C3-C4 -94°; C10-C11-C12-O13 -79°; C11-C12-O13-H41 -176°; C11-C12-C14-N15 22°; C10 on C11 equatorial; C12 on C11 axial; C3 on C23 axial | 3.14 |

### CO[C@@H]1[C@@H]2CCO[C@@H]2N[C@@H](SC)[C@@H]1SCCN(C)c1ncns1

| conformer | shape | relative energy (kcal/mol) |
| --- | --- | --- |
| 1 | C1-O2-C3-C4 -119°; N9-C10-S11-C12 -139°; C10-C13-S14-C15 107°; C13-S14-C15-C16 96°; S14-C15-C16-N17 -48°; O2 on C3 axial; C5 on C4 equatorial; O7 on C8 axial; S11 on C10 equatorial; S14 on C13 equatorial | 0.00 |
| 2 | C1-O2-C3-C4 -63°; N9-C10-S11-C12 62°; C10-C13-S14-C15 169°; C13-S14-C15-C16 -58°; S14-C15-C16-N17 175° | 3.15 |
| 3 | C1-O2-C3-C4 -80°; N9-C10-S11-C12 -133°; C10-C13-S14-C15 164°; C13-S14-C15-C16 -50°; S14-C15-C16-N17 -172° | 3.83 |
| 4 | C1-O2-C3-C4 -66°; N9-C10-S11-C12 -58°; C10-C13-S14-C15 154°; C13-S14-C15-C16 -64°; S14-C15-C16-N17 -56°; O2 on C3 equatorial; C5 on C4 axial; O7 on C8 equatorial; S11 on C10 axial; S14 on C13 axial | 4.34 |